Electron affinities of radicals (calculated, gas phase, 298.15 K, ±0.4 kcal/mol)

| radical | anion | electron affinity (kcal/mol) |
| --- | --- | --- |
| CS[CH]C(=O)O | CS[CH-]C(=O)O | 43.8 |
| CSCC([O])=O | CSCC(=O)[O-] | 80.5 |